Vibrations, calculated (gas phase, harmonic)

CCN([C@@H](N)F)[C@@H](O)c1c(C(F)(F)F)[nH]c(C(=O)OC(C)=O)c1Cl, C12H14ClF4N3O4:

Frequencies (harmonic, cm-1): 19, 28, 34, 39, 40, 45, 60, 63, 87, 98, 114, 122, 135, 149, 179, 192, 198, 219, 223, 235, 247, 289, 305, 322, 332, 344, 348, 370, 375, 405, 422, 458, 485, 493, 544, 558, 562, 570, 590, 606, 624, 641, 664, 708, 737, 754, 760, 791, 804, 816, 826, 868, 878, 990, 1005, 1015, 1025, 1044, 1058, 1073, 1105, 1122, 1146, 1178, 1184, 1200, 1209, 1217, 1221, 1240, 1280, 1293, 1308, 1357, 1361, 1376, 1402, 1410, 1414, 1421, 1459, 1467, 1477, 1478, 1485, 1494, 1501, 1517, 1525, 1535, 1604, 1656, 1775, 1874, 3037, 3042, 3043, 3066, 3081, 3116, 3142, 3145, 3156, 3186, 3533, 3629, 3636, 3817
Zero-point energy: 172.8 kcal/mol
Entropy at 298.15 K (vibrations below 60 cm^-1 counted as 60): 708.9 J/(mol K)
Rotational constants (GHz): 0.359, 0.136, 0.115

CCN([C@H](N)F)[C@@H](O)c1c(C(F)(F)F)[nH]c(C(=O)OC(C)=O)c1Cl, C12H14ClF4N3O4:

Frequencies (harmonic, cm-1): 17, 24, 32, 38, 41, 55, 59, 66, 91, 93, 113, 123, 131, 147, 168, 176, 202, 208, 225, 238, 243, 266, 275, 310, 321, 327, 341, 380, 414, 416, 428, 448, 472, 529, 554, 559, 570, 581, 611, 623, 627, 655, 670, 701, 726, 754, 769, 783, 787, 827, 836, 853, 871, 930, 999, 1019, 1037, 1063, 1075, 1084, 1104, 1121, 1157, 1180, 1183, 1202, 1214, 1217, 1224, 1226, 1273, 1285, 1311, 1354, 1362, 1369, 1405, 1409, 1418, 1424, 1450, 1471, 1478, 1481, 1485, 1499, 1501, 1521, 1525, 1540, 1619, 1639, 1776, 1873, 3036, 3040, 3057, 3065, 3080, 3105, 3121, 3131, 3141, 3186, 3532, 3630, 3638, 3816
Zero-point energy: 172.8 kcal/mol
Entropy at 298.15 K (vibrations below 60 cm^-1 counted as 60): 711.4 J/(mol K)
Rotational constants (GHz): 0.286, 0.154, 0.113

C=CC[SiH2]OCc1ccc([N+](=O)[O-])cc1, C10H13NO3Si:

Frequencies (harmonic, cm-1): 23, 35, 37, 62, 83, 93, 110, 154, 209, 216, 248, 278, 300, 340, 400, 416, 450, 479, 530, 577, 596, 636, 653, 690, 717, 748, 751, 797, 809, 826, 852, 866, 873, 926, 932, 950, 962, 984, 1001, 1018, 1033, 1041, 1063, 1118, 1133, 1147, 1193, 1196, 1221, 1233, 1307, 1319, 1328, 1345, 1386, 1400, 1431, 1450, 1462, 1508, 1535, 1585, 1652, 1656, 1683, 2223, 2277, 3009, 3015, 3060, 3076, 3138, 3145, 3180, 3213, 3234, 3234, 3234
Zero-point energy: 134.5 kcal/mol
Entropy at 298.15 K (vibrations below 60 cm^-1 counted as 60): 524.0 J/(mol K)
Rotational constants (GHz): 1.117, 0.272, 0.260

CC(=O)NC(CO)CO, C5H11NO3:

Frequencies (harmonic, cm-1): 55, 64, 90, 118, 136, 190, 256, 274, 302, 338, 445, 480, 495, 605, 639, 659, 769, 837, 930, 964, 982, 996, 1031, 1061, 1082, 1123, 1166, 1203, 1255, 1267, 1342, 1382, 1386, 1398, 1408, 1416, 1462, 1479, 1495, 1506, 1519, 1541, 1739, 3026, 3055, 3057, 3066, 3104, 3119, 3135, 3158, 3632, 3756, 3842
Zero-point energy: 107.0 kcal/mol
Entropy at 298.15 K (vibrations below 60 cm^-1 counted as 60): 423.8 J/(mol K)
Rotational constants (GHz): 2.437, 1.040, 0.923

CO[C@@H]1CC[C@@H](F)[C@@H](Br)C1, C7H12BrFO:

Frequencies (harmonic, cm-1): 55, 92, 120, 168, 181, 220, 239, 278, 328, 384, 395, 471, 562, 635, 664, 746, 830, 852, 901, 904, 941, 1007, 1020, 1042, 1086, 1113, 1145, 1158, 1173, 1185, 1208, 1222, 1254, 1268, 1336, 1345, 1367, 1375, 1377, 1394, 1408, 1412, 1478, 1480, 1487, 1494, 1510, 1520, 2996, 3001, 3059, 3060, 3061, 3071, 3088, 3106, 3111, 3114, 3124, 3139
Zero-point energy: 116.9 kcal/mol
Entropy at 298.15 K (vibrations below 60 cm^-1 counted as 60): 424.5 J/(mol K)
Rotational constants (GHz): 1.387, 0.630, 0.480